Reaction thermochemistry (computed, gas phase, 298.15 K, ±3 kJ/mol):

reaction,type,ΔH (kJ/mol),ΔG (kJ/mol)
CN(C)C1CCC(C#N)C1 + methane (C) -> hydrogen cyanide (C#N) + CC1CCC(N(C)C)C1,exchange of groups with methane,39.0,38.0
CN(C)C1CCC(C#N)C1 + water (O) -> CN(C)C1CCC(C(N)=O)C1,addition of water to the C≡N bond,-73.1,-25.7
CN(C)C1CCC(C#N)C1 + chlorine (ClCl) -> CN(C)C1CCC(Cl)(C#N)C1 + hydrogen chloride (Cl),chlorination of a saturated carbon,-114.3,-109.9
CN(C)C1CCC(C#N)C1 + chlorine (ClCl) -> CN(C)C1CC(Cl)C(C#N)C1 + hydrogen chloride (Cl),chlorination of a saturated carbon,-123.8,-120.1
C=CC1CC(SC)OC1=O + methane (C) -> ethylene (C=C) + CSC1CC(C)C(=O)O1,exchange of groups with methane,16.4,12.1
C=CC1CC(SC)OC1=O + hydrogen bromide (Br) -> CSC1CC(CCBr)C(=O)O1,addition of hydrogen bromide to the C=C bond,-74.9,-29.1
C=CC1CC(SC)OC1=O + hydrogen peroxide (OO) -> C=CC1CC(S(C)=O)OC1=O + water (O),oxidation of the sulfur atom with hydrogen peroxide,-209.4,-203.0
C=CC1CC(SC)OC1=O + chlorine (ClCl) -> C=CC1CC(SCCl)OC1=O + hydrogen chloride (Cl),chlorination of a saturated carbon,-112.6,-108.7
COC1(NO)CCOCC1C + chlorine (ClCl) -> COC1(NO)CCOCC1(C)Cl + hydrogen chloride (Cl),chlorination of a saturated carbon,-128.5,-123.4
COC1(NO)CCOCC1C + chlorine (ClCl) -> COC1(NO)CCOC(Cl)C1C + hydrogen chloride (Cl),chlorination of a saturated carbon,-130.0,-126.8
CNC(=O)CCCO -> C=CCC(=O)NC + water (O),loss of water,47.7,-2.5
CNC(=O)CCCO + methane (C) -> CCC(=O)NC + ethanol (CCO),exchange of groups with methane,21.6,9.0
CNC(=O)CCCO + chlorine (ClCl) -> CNC(=O)CCC(O)Cl + hydrogen chloride (Cl),chlorination of a saturated carbon,-154.3,-150.1
CNC(=O)CCCO + methane (C) -> CCCC(=O)NC + methanol (CO),exchange of groups with methane,32.0,20.1
[N-]=[N+]=CC1CCCC1 + water (O) -> hydroxymethylcyclopentane (OCC1CCCC1) + nitrogen (N#N),exchange of diazo nitrogen for water,-237.8,-236.4
[N-]=[N+]=CC1CCCC1 + methane (C) -> diazomethane (C=[N+]=[N-]) + methylcyclopentane (CC1CCCC1),exchange of groups with methane,12.8,5.8
[N-]=[N+]=CC1CCCC1 + chlorine (ClCl) -> [N-]=[N+]=CC1CCC(Cl)C1 + hydrogen chloride (Cl),chlorination of a saturated carbon,-132.1,-130.3
[N-]=[N+]=CC1CCCC1 + chlorine (ClCl) -> [N-]=[N+]=CC1CCCC1Cl + hydrogen chloride (Cl),chlorination of a saturated carbon,-134.6,-131.5
CC(=O)OCC#CCOC(C)=O + methane (C) -> C#CCOC(C)=O + ethyl acetate (CCOC(C)=O),exchange of groups with methane,10.3,0.7
CC(=O)OCC#CCOC(C)=O + water (O) -> acetic acid (CC(=O)O) + CC(=O)OCC#CCO,hydrolysis of the C(=O)-O bond,11.7,4.6
CC(=O)OCC#CCOC(C)=O + methane (C) -> ethane (CC) + CC(=O)OCC#CCOC=O,exchange of groups with methane,42.2,40.3
CC(=O)OCC#CCOC(C)=O + chlorine (ClCl) -> CC(=O)OCC#CC(Cl)OC(C)=O + hydrogen chloride (Cl),chlorination of a saturated carbon,-112.3,-108.4